Geometry (calculated, isolated molecules, Å, at the energy minimum)

20
C6H11FS2
C -0.0466 -0.6312 1.2261
C -0.1047 -0.4631 -0.2886
H 0.0917 -1.6851 1.4665
C 1.0785 0.1796 1.8612
H 1.8178 2.2056 2.0265
C -0.3805 0.9833 -0.6676
H 0.8434 -0.7813 -0.7305
H 1.0750 0.0274 2.9415
H 2.0450 -0.1539 1.4808
H -1.3252 1.3098 -0.2341
S 0.9430 2.1007 -0.1350
H -0.4379 1.1119 -1.7471
H -0.0240 -1.8643 -2.8644
C -1.0398 -1.5223 -2.6750
S -1.4049 -1.5631 -0.9121
H -1.1830 -0.5300 -3.0962
F -0.1754 2.1384 2.2434
C 0.9692 1.6681 1.6041
H -1.7373 -2.2054 -3.1534
H -1.0041 -0.3251 1.6539
SMILES: CS[C@@H]1CC[C@H](F)SC1

22
C6H13NOSi
H 2.2582 -0.9533 1.3808
H -1.2899 1.5373 -1.6026
H 2.3534 2.4564 -2.8745
H -0.8589 -1.8875 2.3819
C -1.4053 -1.2299 1.7063
H -2.8540 -1.4161 0.2982
C -0.3872 -0.4861 0.8452
H 0.1773 1.1556 2.1872
C 0.6736 0.7367 -1.5337
H 1.3676 0.1277 -0.9693
H 0.1425 -1.2031 0.2089
H -1.9383 -2.7501 0.4548
H 0.0684 2.3394 -3.6219
C 0.5817 0.2821 1.6879
Si 1.2045 1.5545 -3.0966
C 1.8454 -0.0866 1.8819
H 2.5002 0.4613 2.5432
O -1.1607 0.3897 0.0208
H 1.6144 0.5635 -4.1134
C -0.5757 0.9128 -1.0803
N -2.3879 -2.0072 0.9738
H -1.9296 -0.4971 2.3214
SMILES: C=C[C@@H](CN)O/C=C/[SiH3]

22
C6H13NOSi
O 0.1541 -0.2196 0.2347
H -0.8458 -1.5799 3.0621
H -1.4802 0.1259 1.4558
H 0.0164 1.2442 -2.7103
H 0.6616 -1.4576 -1.7962
H 1.2841 -3.0788 0.5805
H -2.4735 2.4649 -0.3403
N 0.2820 -0.8095 -2.4743
C -0.4279 0.6952 -0.7095
Si 1.3111 -2.4455 1.9154
H 1.4314 0.8510 -1.7272
H 0.5596 2.4690 0.1335
C -0.5913 -0.4845 1.3371
H -1.4519 3.8527 0.3272
C -0.4099 2.0880 -0.1674
C -0.2116 -1.4325 2.1989
C 0.4040 0.5495 -1.9656
H 1.3841 -3.5071 2.9388
C -1.5010 2.8422 -0.0511
H -1.4520 0.3769 -0.9225
H 2.5374 -1.6266 2.0036
H 0.8193 -0.9177 -3.3231
SMILES: C=C[C@@H](CN)O/C=C\[SiH3]

36
C15H16N4S
C 1.0393 0.3488 3.2477
C 2.1099 3.1338 -2.4818
H 2.7502 4.0016 -2.5503
H 1.8852 2.9385 -4.6146
H -2.2116 -0.3718 3.0926
C 1.6323 2.5456 -3.6394
C 0.4622 0.8857 -2.2424
H -0.0705 -0.6271 0.2138
H -1.7442 -1.8661 -2.0286
C 0.0143 -1.7294 2.7013
C -0.3985 -0.2483 -2.5019
H -1.2189 -0.2045 4.5529
C 1.7663 2.6251 -1.2189
H 1.2490 0.0377 4.2826
N -2.4684 -2.9824 0.2141
C -0.5334 -0.3192 -3.8687
N 0.1907 0.6757 -4.4681
H 0.9142 1.4302 3.2351
H 0.6902 1.1599 -0.0998
C 0.8096 1.4303 -3.4978
H 0.9545 -1.9494 2.1900
C -1.0237 -1.1811 -1.5936
H -1.0969 -1.0251 -4.4551
C 0.9508 1.5142 -1.0862
H 0.2518 0.8353 -5.4552
H 0.0791 -2.1481 3.7159
C -1.1021 -2.4211 1.9792
H -1.4447 1.1767 3.4563
H 2.1435 3.1158 -0.3329
N -0.1544 -0.2820 2.7135
S -2.9208 -3.8765 1.4922
H 1.8999 0.0928 2.6307
N -1.8495 -3.3232 2.5890
C -0.7823 -1.2730 -0.2741
C -1.4554 -2.2165 0.6038
C -1.3177 0.0968 3.4990
SMILES: CN(C)Cc1nsnc1/C=C/c1c[nH]c2ccccc12

36
C15H16N4S
H -1.3451 -3.2904 -2.7904
C 1.0380 1.4211 0.0555
H 0.1281 -3.5700 -0.9317
H -0.7981 -0.3278 0.0443
H 3.1459 -1.2153 3.3578
N -0.0939 2.4754 1.6850
H -2.2127 -1.7677 -3.0135
H 2.8894 -0.6847 0.9585
C 0.7082 1.5579 2.3218
C 1.7309 0.2615 4.0250
N -1.1406 2.0875 -3.2523
H -2.4407 -0.9076 -0.2834
H 0.2745 1.7932 4.4314
H 1.2639 0.6333 -3.2994
C -1.8317 -2.4667 -2.2710
H 0.4042 -2.2281 0.1889
S -2.7611 2.1004 -3.0797
N -2.9049 0.9103 -1.9745
H 1.8607 0.0055 5.0669
H -0.4109 3.0530 -0.3464
C -1.6897 0.4712 -1.7041
C 0.7845 0.9029 -2.3678
C 0.8423 1.2640 3.6786
C 2.3263 -0.1395 1.7043
C -0.6631 1.1600 -2.4368
C -0.3436 -2.7303 -0.4237
H -2.6877 -2.8661 -1.7048
N -0.8694 -1.8035 -1.4092
C 2.4654 -0.4350 3.0482
H -0.7037 3.1293 2.1371
C 1.5195 0.9923 -1.2509
C -1.4741 -0.6580 -0.7451
H -1.1280 -3.1265 0.2403
H 2.5680 0.7246 -1.3145
C 0.1098 2.3956 0.3290
C 1.4397 0.8782 1.3266
SMILES: CN(C)Cc1nsnc1/C=C\c1c[nH]c2ccccc12

45
C19H23NO2
N 0.6561 3.3901 2.8423
C -0.7074 -3.2064 -2.8138
H -3.9303 -4.1960 -2.9887
C 1.6238 -2.8398 -2.9838
H 2.4507 -3.2622 -3.5445
H 1.8040 -2.9699 -1.9150
H -0.3210 -2.6404 2.5679
H 2.7631 2.2202 1.2482
C -0.7529 0.8765 -0.3075
H -1.9595 -2.3277 1.9748
C 0.6438 -0.3417 1.7213
C -0.8237 -2.1994 -1.8576
H 1.1979 -0.8158 2.5242
O -2.2773 -0.9531 -0.3724
C -0.9058 -2.3453 1.6995
C -3.2048 -2.6416 -1.7104
C 2.2132 1.5907 1.9480
H -1.3174 1.3232 -1.1162
C 0.3586 1.5314 0.2275
C 0.2486 4.0901 0.4468
H 2.0054 4.4394 1.6504
C 0.7514 2.8737 -0.3387
C -2.0798 -1.9331 -1.3143
H 2.5674 2.9996 3.5419
C 0.9233 4.3651 1.7885
O 0.4716 -3.5470 -3.3988
H 2.9183 0.8498 2.3299
H -0.8283 3.9879 0.6117
C -3.0614 -3.6371 -2.6709
H 0.5898 5.3492 2.1275
H 0.0307 -1.6274 -1.5329
H -0.2042 2.8948 2.6513
H 1.5375 -1.7752 -3.2085
H -1.7041 -4.7025 -3.9697
H 0.3809 4.9773 -0.1780
H 0.3466 2.9365 -1.3501
C 1.0698 0.9058 1.2601
H 1.3593 1.7829 3.9158
H 1.8369 2.9387 -0.4389
C 1.7198 2.4478 3.1295
C -1.8253 -3.9296 -3.2258
C -0.4634 -1.0028 1.1988
H -0.7896 -3.1090 0.9291
H -4.1618 -2.4077 -1.2689
C -1.1503 -0.3600 0.1704
SMILES: COc1cccc(Oc2cc3c(cc2C)CCNCCC3)c1